Calculated vibrations (isolated molecules, harmonic)

C=C[C@H](O/C=C\C(N)=O)OC(C)=O, C8H11NO4:

Vibrational wavenumbers, cm⁻¹: 19, 32, 52, 61, 80, 87, 96, 135, 174, 220, 259, 287, 343, 357, 388, 415, 473, 546, 567, 606, 618, 647, 679, 729, 756, 832, 887, 934, 947, 967, 968, 1008, 1012, 1041, 1047, 1074, 1132, 1138, 1221, 1257, 1284, 1312, 1359, 1368, 1391, 1414, 1456, 1479, 1480, 1486, 1624, 1691, 1708, 1750, 1809, 3068, 3108, 3144, 3153, 3185, 3186, 3187, 3229, 3249, 3603, 3748
Zero-point energy: 493.8 kJ/mol
Entropy at 298.15 K (vibrations below 60 cm^-1 counted as 60): 512.5 J/(mol K)
Rotational constants (GHz): 1.079, 0.452, 0.361

C=C[C@H](O/C=C\C(N)=O)OC(F)(F)F, C7H8F3NO3:

Vibrational wavenumbers, cm⁻¹: 14, 23, 42, 69, 80, 116, 144, 185, 210, 246, 281, 338, 354, 374, 434, 472, 520, 536, 554, 605, 612, 646, 679, 711, 726, 807, 827, 864, 907, 956, 972, 980, 1014, 1039, 1044, 1110, 1132, 1164, 1215, 1257, 1277, 1312, 1324, 1369, 1395, 1424, 1453, 1458, 1626, 1694, 1700, 1752, 3105, 3166, 3186, 3197, 3229, 3264, 3602, 3744
Zero-point energy: 409.9 kJ/mol
Entropy at 298.15 K (vibrations below 60 cm^-1 counted as 60): 500.7 J/(mol K)
Rotational constants (GHz): 1.032, 0.392, 0.323

C=C[C@H](O/C=C\C(N)=O)SC, C7H11NO2S:

Vibrational wavenumbers, cm⁻¹: 31, 51, 64, 82, 99, 118, 162, 213, 248, 254, 280, 345, 367, 386, 451, 535, 564, 618, 623, 726, 728, 737, 793, 829, 881, 948, 952, 975, 987, 992, 1010, 1026, 1090, 1139, 1146, 1264, 1276, 1318, 1343, 1358, 1369, 1450, 1453, 1474, 1494, 1618, 1689, 1692, 1750, 3024, 3051, 3145, 3154, 3163, 3172, 3184, 3229, 3257, 3597, 3740
Zero-point energy: 458.8 kJ/mol
Entropy at 298.15 K (vibrations below 60 cm^-1 counted as 60): 477.3 J/(mol K)
Rotational constants (GHz): 1.494, 0.559, 0.507

C=C[C@H](O/C=C/C(N)=O)[Si](C)(C)C, C9H17NO2Si:

Vibrational wavenumbers, cm⁻¹: 36, 40, 50, 81, 87, 133, 139, 148, 154, 164, 169, 178, 203, 208, 214, 248, 270, 285, 309, 351, 449, 522, 545, 572, 629, 645, 661, 682, 704, 706, 737, 745, 767, 813, 826, 867, 869, 880, 930, 932, 971, 984, 1000, 1019, 1087, 1106, 1192, 1219, 1272, 1288, 1289, 1296, 1316, 1337, 1349, 1406, 1448, 1456, 1461, 1462, 1467, 1471, 1479, 1627, 1672, 1688, 1756, 2996, 3028, 3029, 3032, 3108, 3111, 3115, 3116, 3120, 3122, 3146, 3159, 3208, 3208, 3249, 3605, 3742
Zero-point energy: 646.9 kJ/mol
Entropy at 298.15 K (vibrations below 60 cm^-1 counted as 60): 561.5 J/(mol K)
Rotational constants (GHz): 1.287, 0.319, 0.300

C=C[C@H](O/C=C/C)C(C)=O, C8H12O2:

Vibrational wavenumbers, cm⁻¹: 60, 76, 98, 128, 142, 146, 207, 219, 253, 265, 330, 348, 444, 507, 557, 591, 650, 689, 805, 822, 941, 953, 963, 969, 994, 1017, 1024, 1058, 1068, 1138, 1145, 1222, 1258, 1285, 1318, 1333, 1362, 1369, 1394, 1426, 1447, 1470, 1480, 1490, 1509, 1690, 1714, 1777, 3034, 3038, 3051, 3097, 3117, 3125, 3161, 3169, 3180, 3183, 3195, 3258
Zero-point energy: 483.0 kJ/mol
Entropy at 298.15 K (vibrations below 60 cm^-1 counted as 60): 442.2 J/(mol K)
Rotational constants (GHz): 1.840, 0.923, 0.736

C=C[C@H](O/C=C\C)C(C)=O, C8H12O2:

Vibrational wavenumbers, cm⁻¹: 33, 50, 84, 102, 116, 137, 163, 213, 244, 286, 343, 424, 490, 505, 553, 574, 647, 713, 755, 823, 937, 939, 953, 971, 989, 1015, 1024, 1056, 1061, 1082, 1168, 1182, 1255, 1272, 1284, 1317, 1357, 1394, 1403, 1444, 1447, 1469, 1478, 1498, 1501, 1691, 1727, 1778, 3026, 3038, 3047, 3096, 3119, 3136, 3155, 3161, 3168, 3181, 3194, 3258
Zero-point energy: 481.6 kJ/mol
Entropy at 298.15 K (vibrations below 60 cm^-1 counted as 60): 449.7 J/(mol K)
Rotational constants (GHz): 1.725, 0.942, 0.752